Acidities of CS(=O)C1C2CCCC21 (computed, gas phase, 298.15 K, ±0.5 kcal/mol)

ion formed	atom	deprotonation enthalpy (kcal/mol)
[CH2-]S(=O)C1C2CCCC21	C	374.9
CS(=O)[C-]1C2CCCC12	C	375.7